**Tautomers, computed (isolated molecules, 298.15 K, machine-learned potential, ±0.4 kcal/mol)**

tautomer A,tautomer B,ΔH (A to B) (kcal/mol),ΔG (A to B) (kcal/mol)
CC(=O)NCC(=O)Cl,CC(O)=NC=C(O)Cl,25.9,26.8
CC(=O)NCC(=O)Cl,CC(O)=NCC(=O)Cl,12.8,13.3
CC(=O)NCC(=O)Cl,C=C(O)NC=C(O)Cl,40.5,42.1
CC(=O)NCC(=O)Cl,CC(=O)NC=C(O)Cl,13.4,14.8
NC=[O+][O-],N=C[OH+][O-],36.8,36.2
CC(=O)SCS(C)(=O)=O,C=C(O)SCS(C)(=O)=O,17.0,18.2
O=NCCBr,ON=CCBr,-15.3,-15.2
COCC(=O)OOC,COC=C(O)OOC,19.8,19.3
CC(=N)OCNC(C)=O,C=C(O)NCOC(C)=N,24.3,25.1
CC(=N)OCNC(C)=O,CC(=N)OCN=C(C)O,15.6,15.9
CC(Br)CC(N)=O,CC(Br)CC(=N)O,11.9,12.1
CC(Br)CC(N)=O,CC(Br)C=C(N)O,21.8,22.2
CC(=O)Nc1nnon1,C=C(O)N=c1nno[nH]1,42.8,43.2
CC(=O)Nc1nnon1,C=C(O)Nc1nnon1,20.1,20.0
CC(=O)Nc1nnon1,CC(=O)N=c1nno[nH]1,20.9,20.4
CC(=O)Nc1nnon1,CC(O)=Nc1nnon1,5.4,5.7
CC(=O)ONCC#N,C=C(O)ONCC#N,26.9,27.5